## Calculated conformers (gas phase, atoms numbered as in the SMILES, hydrogens last, from a machine-learned potential, ±0.004 eV)

### O=C(CCO)COc1ccccc1

{"conformer": "1", "shape": "O1-C2-C3-C4 -2°; C2-C3-C4-O5 63°; C3-C4-O5-H18 -68°; O1-C2-C6-O7 157°; C2-C6-O7-C8 -73°; hydrogen bond O5-H···O1 2.19 Å", "energy_above_the_lowest_ev": 0.000}
{"conformer": "2", "shape": "O1-C2-C3-C4 -122°; C2-C3-C4-O5 49°; C3-C4-O5-H18 59°; O1-C2-C6-O7 -151°; C2-C6-O7-C8 71°", "energy_above_the_lowest_ev": 0.094}
{"conformer": "3", "shape": "O1-C2-C3-C4 -70°; C2-C3-C4-O5 -63°; C3-C4-O5-H18 177°; O1-C2-C6-O7 -1°; C2-C6-O7-C8 76°", "energy_above_the_lowest_ev": 0.122}
{"conformer": "4", "shape": "O1-C2-C3-C4 -6°; C2-C3-C4-O5 64°; C3-C4-O5-H18 -67°; O1-C2-C6-O7 1°; C2-C6-O7-C8 179°; hydrogen bond O5-H···O1 2.17 Å", "energy_above_the_lowest_ev": 0.125}
{"conformer": "5", "shape": "O1-C2-C3-C4 -119°; C2-C3-C4-O5 49°; C3-C4-O5-H18 58°; O1-C2-C6-O7 -151°; C2-C6-O7-C8 -176°", "energy_above_the_lowest_ev": 0.130}

### O=C(CCO)Cc1ccc([N+](=O)[O-])cc1

{"conformer": "1", "shape": "O1-C2-C3-C4 8°; C2-C3-C4-O5 -65°; C3-C4-O5-H20 66°; O1-C2-C6-C7 -100°; C2-C6-C7-C8 -113°; hydrogen bond O5-H···O1 2.17 Å", "energy_above_the_lowest_ev": 0.000}
{"conformer": "2", "shape": "O1-C2-C3-C4 1°; C2-C3-C4-O5 63°; C3-C4-O5-H20 -69°; O1-C2-C6-C7 -94°; C2-C6-C7-C8 -113°; hydrogen bond O5-H···O1 2.22 Å", "energy_above_the_lowest_ev": 0.010}
{"conformer": "3", "shape": "O1-C2-C3-C4 -4°; C2-C3-C4-O5 63°; C3-C4-O5-H20 -68°; O1-C2-C6-C7 -111°; C2-C6-C7-C8 68°; hydrogen bond O5-H···O1 2.18 Å", "energy_above_the_lowest_ev": 0.015}
{"conformer": "4", "shape": "O1-C2-C3-C4 -6°; C2-C3-C4-O5 65°; C3-C4-O5-H20 -67°; O1-C2-C6-C7 -12°; C2-C6-C7-C8 69°; hydrogen bond O5-H···O1 2.18 Å", "energy_above_the_lowest_ev": 0.023}
{"conformer": "5", "shape": "O1-C2-C3-C4 -3°; C2-C3-C4-O5 64°; C3-C4-O5-H20 -68°; O1-C2-C6-C7 0°; C2-C6-C7-C8 90°; hydrogen bond O5-H···O1 2.19 Å", "energy_above_the_lowest_ev": 0.027}

### O=C(CCc1ccccc1)COC(F)(F)F

{"conformer": "1", "shape": "O1-C2-C3-C4 -74°; C2-C3-C4-C5 -57°; C3-C4-C5-C6 103°; O1-C2-C11-O12 -153°; C2-C11-O12-C13 -172°", "energy_above_the_lowest_ev": 0.000}
{"conformer": "2", "shape": "O1-C2-C3-C4 73°; C2-C3-C4-C5 63°; C3-C4-C5-C6 -98°; O1-C2-C11-O12 6°; C2-C11-O12-C13 -98°", "energy_above_the_lowest_ev": 0.018}
{"conformer": "3", "shape": "O1-C2-C3-C4 71°; C2-C3-C4-C5 60°; C3-C4-C5-C6 -94°; O1-C2-C11-O12 -2°; C2-C11-O12-C13 -175°", "energy_above_the_lowest_ev": 0.021}
{"conformer": "4", "shape": "O1-C2-C3-C4 -67°; C2-C3-C4-C5 -62°; C3-C4-C5-C6 -82°; O1-C2-C11-O12 2°; C2-C11-O12-C13 -96°", "energy_above_the_lowest_ev": 0.028}
{"conformer": "5", "shape": "O1-C2-C3-C4 -123°; C2-C3-C4-C5 48°; C3-C4-C5-C6 47°; O1-C2-C11-O12 -151°; C2-C11-O12-C13 -165°", "energy_above_the_lowest_ev": 0.029}